## Heats of reaction, computed (gas phase, 298.15 K, machine-learned potential, ±0.03 eV)

reaction,heat of reaction (eV)
COC(=O)C(O)C=O + NO ⇌ COC(=O)C(O)C=NO + O,-0.596
NS(=O)(=O)C(Cl)=CC1CCNC1NC(=O)c1cc[nH]n1 + [H][H] ⇌ NS(=O)(=O)C(Cl)CC1CCNC1NC(=O)c1cc[nH]n1,-1.144
C=CCCC(O)C(O)[SiH3] + Br ⇌ CC(Br)CCC(O)C(O)[SiH3],-0.830
CC(=O)OC1CC(CO)OC1=O + ClCl ⇌ O=C(CCl)OC1CC(CO)OC1=O + Cl,-0.958
CC=CC(=O)CN + C ⇌ C=CC(=O)CN + CC,0.283
Clc1ccno1 + O[N+](=O)[O-] ⇌ O=[N+]([O-])c1cnoc1Cl + O,-0.933